Conformers, calculated (isolated molecules, atoms numbered as in the SMILES, hydrogens last, machine-learned potential, ±0.1 kcal/mol)

**CSc1nc(C(=O)O)c(S)c(C(C)C)c1Br**

{"conformer": "1", "shape": "C1-S2-C3-N4 1°; N4-C5-C6-O7 -179°; C5-C6-O8-H20 0°; C5-C9-S10-H21 0°; C9-C11-C12-C13 118°; hydrogen bond O8-H···N4 1.85 Å", "relative_energy_kcal_per_mol": 0.00}
{"conformer": "2", "shape": "C1-S2-C3-N4 0°; N4-C5-C6-O7 -180°; C5-C6-O8-H20 0°; C5-C9-S10-H21 0°; C9-C11-C12-C13 66°; hydrogen bond O8-H···N4 1.85 Å", "relative_energy_kcal_per_mol": 0.40}
{"conformer": "3", "shape": "C1-S2-C3-N4 0°; N4-C5-C6-O7 -178°; C5-C6-O8-H20 180°; C5-C9-S10-H21 -2°; C9-C11-C12-C13 -114°", "relative_energy_kcal_per_mol": 4.23}

**N=C(Cc1ccccc1)[N+](=O)[O-]**

{"conformer": "1", "shape": "N1-C2-C3-C4 -103°; C2-C3-C4-C5 68°; N1-C2-N10-O11 7°; hydrogen bond N1-H···O11 2.16 Å", "relative_energy_kcal_per_mol": 0.00}
{"conformer": "2", "shape": "N1-C2-C3-C4 -1°; C2-C3-C4-C5 80°; N1-C2-N10-O11 180°; hydrogen bond N1-H···O12 2.15 Å", "relative_energy_kcal_per_mol": 1.27}
{"conformer": "3", "shape": "N1-C2-C3-C4 4°; C2-C3-C4-C5 -94°; N1-C2-N10-O11 -26°", "relative_energy_kcal_per_mol": 3.39}
{"conformer": "4", "shape": "N1-C2-C3-C4 -118°; C2-C3-C4-C5 -98°; N1-C2-N10-O11 -136°", "relative_energy_kcal_per_mol": 4.68}

**COc1nncc2c1[C@H](Cl)CN(C#CC1(SC)CCC1)CCC2**

{"conformer": "1", "shape": "C1-O2-C3-N4 -4°; C14-C15-S16-C17 -63°", "relative_energy_kcal_per_mol": 0.00}
{"conformer": "2", "shape": "C1-O2-C3-N4 -1°; C14-C15-S16-C17 59°", "relative_energy_kcal_per_mol": 0.39}
{"conformer": "3", "shape": "C1-O2-C3-N4 1°; C14-C15-S16-C17 62°", "relative_energy_kcal_per_mol": 0.67}
{"conformer": "4", "shape": "C1-O2-C3-N4 -2°; C14-C15-S16-C17 -179°", "relative_energy_kcal_per_mol": 2.89}

**C#C[C@]12C[C@]1(O)[C@@H](C(C)=O)CCC[C@@H]2C**

{"conformer": "1", "shape": "C4-C5-O6-H19 -105°; C5-C7-C8-C9 -164°; hydrogen bond O6-H···O10 1.90 Å", "relative_energy_kcal_per_mol": 0.00}
{"conformer": "2", "shape": "C4-C5-O6-H19 -97°; C5-C7-C8-C9 179°; hydrogen bond O6-H···O10 1.97 Å", "relative_energy_kcal_per_mol": 0.09}
{"conformer": "3", "shape": "C4-C5-O6-H19 166°; C5-C7-C8-C9 -72°", "relative_energy_kcal_per_mol": 1.20}
{"conformer": "4", "shape": "C4-C5-O6-H19 -60°; C5-C7-C8-C9 -61°", "relative_energy_kcal_per_mol": 2.85}

**CN[C@H]1CO[C@]2(F)[C@H](C(=O)Cc3nnc(N)[nH]3)C[C@H]2[C@@H]1O**

{"conformer": "1", "shape": "C1-N2-C3-C4 72°; C6-C8-C9-O10 -88°; C8-C9-C11-C12 -3°; C9-C11-C12-N13 111°; N14-C15-N16-H32 5°; N2 on C3 equatorial; F7 on C6 axial; C8 on C6 equatorial; C18 on C19 equatorial; O21 on C20 equatorial; hydrogen bond N17-H···O5 1.98 Å", "relative_energy_kcal_per_mol": 0.00}
{"conformer": "2", "shape": "C1-N2-C3-C4 78°; C6-C8-C9-O10 -99°; C8-C9-C11-C12 16°; C9-C11-C12-N13 100°; N14-C15-N16-H32 6°; N2 on C3 equatorial; F7 on C6 axial; C8 on C6 equatorial; C18 on C19 equatorial; O21 on C20 equatorial; hydrogen bond N17-H···O5 2.03 Å", "relative_energy_kcal_per_mol": 0.87}
{"conformer": "3", "shape": "C1-N2-C3-C4 -51°; C6-C8-C9-O10 -98°; C8-C9-C11-C12 160°; C9-C11-C12-N13 -150°; N14-C15-N16-H32 6°; N2 on C3 equatorial; F7 on C6 axial; C8 on C6 equatorial; C18 on C19 equatorial; O21 on C20 equatorial; hydrogen bond N17-H···O10 2.18 Å; hydrogen bond O21-H···N2 2.30 Å", "relative_energy_kcal_per_mol": 2.17}
{"conformer": "4", "shape": "C1-N2-C3-C4 -51°; C6-C8-C9-O10 -89°; C8-C9-C11-C12 -125°; C9-C11-C12-N13 -120°; N14-C15-N16-H32 -2°; N2 on C3 equatorial; F7 on C6 axial; C8 on C6 equatorial; C18 on C19 equatorial; O21 on C20 equatorial; hydrogen bond N17-H···O5 1.99 Å", "relative_energy_kcal_per_mol": 3.35}
{"conformer": "5", "shape": "C1-N2-C3-C4 -85°; C6-C8-C9-O10 -96°; C8-C9-C11-C12 160°; C9-C11-C12-N13 -145°; N14-C15-N16-H32 -128°; N2 on C3 equatorial; F7 on C6 axial; C8 on C6 equatorial; C18 on C19 equatorial; O21 on C20 equatorial; hydrogen bond N17-H···O10 2.19 Å", "relative_energy_kcal_per_mol": 3.41}

**C=C[C@H]1NCC[C@H](C(=O)c2ncnc3cccc(N)c23)S1**

{"conformer": "1", "shape": "C1-C2-C3-N4 -140°; C6-C7-C8-O9 -5°; C7-C8-C10-N11 -53°; C17-C18-N19-H36 -142°; C2 on C3 axial; C8 on C7 equatorial; hydrogen bond N19-H···O9 1.94 Å", "relative_energy_kcal_per_mol": 0.00}
{"conformer": "2", "shape": "C1-C2-C3-N4 17°; C6-C7-C8-O9 -7°; C7-C8-C10-N11 -54°; C17-C18-N19-H36 -10°; C2 on C3 axial; C8 on C7 equatorial; hydrogen bond N19-H···O9 1.94 Å", "relative_energy_kcal_per_mol": 0.83}
{"conformer": "3", "shape": "C1-C2-C3-N4 3°; C6-C7-C8-O9 -13°; C7-C8-C10-N11 -54°; C17-C18-N19-H36 -143°; hydrogen bond N19-H···O9 1.90 Å", "relative_energy_kcal_per_mol": 2.27}
{"conformer": "4", "shape": "C1-C2-C3-N4 -15°; C6-C7-C8-O9 -121°; C7-C8-C10-N11 50°; C17-C18-N19-H36 12°; C2 on C3 equatorial; C8 on C7 axial; hydrogen bond N19-H···O9 1.90 Å", "relative_energy_kcal_per_mol": 2.49}